Bond lengths and angles of C[C@@H](c1ccccc1)[C@@H]1CO1, computed (gas phase, atoms numbered as in the SMILES, hydrogens last):

bond: length (Å)
C1-C2: 1.527
C2-C3: 1.510
C3:C4: 1.397
C4:C5: 1.390
C5:C6: 1.391
C6:C7: 1.389
C7:C8: 1.391
C2-C9: 1.508
C9-C10: 1.459
C10-O11: 1.434
C8:C3: 1.394
O11-C9: 1.428

angle: value (degrees)
C1-C2-C3: 112.9
C1-C2-C9: 110.2
C3-C2-C9: 110.0
C2-C3-C4: 121.1
C2-C3-C8: 120.5
C4-C3-C8: 118.4
C3-C4-C5: 120.8
C4-C5-C6: 120.2
C5-C6-C7: 119.5
C6-C7-C8: 120.1
C7-C8-C3: 121.0
C2-C9-C10: 121.6
C2-C9-O11: 115.9
C10-C9-O11: 59.6